Computed bond strengths (isolated molecules, 298.15 K, some bonds left out, from a machine-learned potential, ±0.5 kcal/mol)

CC(=O)C=NN

bond,radicals formed,bond dissociation enthalpy (kcal/mol)
C-H,CC(=O)[C]=NN + [H],104.9
C-H,[CH2]C(=O)C=NN + [H],95.6
N-H,CC(=O)C=N[NH] + [H],92.4
C-C,C[C]=O + [CH]=NN,89.7
C-C,[CH3] + NN=C[C]=O,86.5
N-N,CC(=O)C=[N] + [NH2],66.1

NC(=O)CC(CC[N+](=O)[O-])C(=O)O

bond,radicals formed,bond dissociation enthalpy (kcal/mol)
N-H,[NH]C(=O)CC(CC[N+](=O)[O-])C(=O)O + [H],113.6
O-H,NC(=O)CC(CC[N+](=O)[O-])C([O])=O + [H],110.9
C-O,NC(=O)CC([C]=O)CC[N+](=O)[O-] + [OH],110.3
C-N,[NH2] + O=[C]CC(CC[N+](=O)[O-])C(=O)O,102.6
C-H,NC(=O)CC([CH]C[N+](=O)[O-])C(=O)O + [H],100.1
C-H,NC(=O)CC(C[CH][N+](=O)[O-])C(=O)O + [H],96.0
C-H,NC(=O)[CH]C(CC[N+](=O)[O-])C(=O)O + [H],95.5
C-C,[CH2]C(CC(N)=O)C(=O)O + [CH2][N+](=O)[O-],92.3
C-C,NC(=O)C[CH]CC[N+](=O)[O-] + O=[C]O,92.3
C-H,NC(=O)C[C](CC[N+](=O)[O-])C(=O)O + [H],91.0
C-C,N[C]=O + [CH2]C(CC[N+](=O)[O-])C(=O)O,89.7
C-C,NC(=O)C[CH]C(=O)O + [CH2]C[N+](=O)[O-],84.2
C-C,[CH2]C(N)=O + O=C(O)[CH]CC[N+](=O)[O-],82.2